# Electron affinities of radicals, computed (gas phase, 298.15 K, ±0.5 kcal/mol)

| radical | anion | electron affinity (kcal/mol) |
| --- | --- | --- |
| C=CCC(C)=N[O] | C=CCC(C)=N[O-] | 36.3 |
| C=CCC(CCC)=N[O] | C=CCC(CCC)=N[O-] | 37.5 |
| C=C(C)CC=N[O] | C=C(C)CC=N[O-] | 37.9 |
| C#CCCC(C)=N[O] | C#CCCC(C)=N[O-] | 37.9 |
| C=C(C)C(C)=N[O] | C=C(C)C(C)=N[O-] | 40.5 |
| C=CC(C)=N[O] | C=CC(C)=N[O-] | 41.6 |
| C=CCC(=N[O])C1CO1 | C=CCC(=N[O-])C1CO1 | 43.2 |
| C#CC(CN(C)C)=N[O] | C#CC(CN(C)C)=N[O-] | 47.5 |
| C=CCC(CCO)=N[O] | C=CCC(CCO)=N[O-] | 50.8 |
| C=CCC(CC[O])=NO | C=CCC(CC[O-])=NO | 51.9 |
| C=C(C)C([CH]C#N)=NO | C=C(C)C([CH-]C#N)=NO | 52.5 |
| C=C(C)C(CC#N)=N[O] | C=C(C)C(CC#N)=N[O-] | 55.9 |
| C=CCC(C#N)=N[O] | C=CCC(C#N)=N[O-] | 61.3 |
| [C]#CCCC(C)=NO | [C-]#CCCC(C)=NO | 70.6 |
| [C]#CC(CN(C)C)=NO | [C-]#CC(CN(C)C)=NO | 78.5 |